**Acidities (calculated, isolated molecules, 298.15 K, from a machine-learned potential, ±0.5 kcal/mol)**

O=C(C=C(O)F)Cc1ccc(C(F)(F)F)cc1

ion formed: atom, deprotonation enthalpy (kcal/mol)
- O=C(C=C([O-])F)Cc1ccc(C(F)(F)F)cc1: O, 316.0

O=C(C=C(O)OC(F)(F)F)CF

- O=C(C=C([O-])OC(F)(F)F)CF: O, 317.0

O=C(C=C(O)[N+](=O)[O-])CC1CC1

- O=C(C=C([O-])[N+](=O)[O-])CC1CC1: O, 315.8